# Vibrations of O/N=C\c1cc(/C=C\n2ccnn2)oc1[C@@H](O)c1ccccc1, C16H14N4O3 (calculated, isolated molecules, harmonic)

Vibrational wavenumbers, cm⁻¹: 10, 19, 31, 34, 48, 56, 96, 111, 145, 152, 168, 205, 211, 232, 239, 254, 296, 313, 322, 396, 409, 425, 447, 494, 527, 540, 579, 621, 624, 638, 638, 681, 688, 693, 710, 712, 762, 769, 790, 805, 838, 851, 863, 865, 875, 879, 931, 934, 940, 951, 958, 988, 993, 1012, 1018, 1029, 1047, 1084, 1088, 1107, 1121, 1127, 1168, 1175, 1183, 1198, 1213, 1224, 1236, 1262, 1298, 1301, 1334, 1347, 1348, 1359, 1376, 1384, 1404, 1426, 1453, 1491, 1501, 1525, 1530, 1579, 1617, 1635, 1651, 1702, 1720, 3003, 3174, 3176, 3188, 3192, 3198, 3209, 3228, 3236, 3282, 3304, 3315, 3837, 3845
Zero-point energy: 177.6 kcal/mol
Entropy at 298.15 K (vibrations below 60 cm^-1 counted as 60): 609.6 J/(mol K)
Rotational constants (GHz): 0.344, 0.215, 0.147